## Enthalpies of homolysis (calculated, gas phase, 298.15 K, some bonds left out, ±0.019 eV)

### CC#CC(C)=O

bond: radicals formed, enthalpy of homolysis (eV)
C-C: CC#C[C]=O + methyl radical ([CH3]), 3.624
C-H: [CH2]C#CC(C)=O + hydrogen atom ([H]), 3.918
C-H: [CH2]C(=O)C#CC + hydrogen atom ([H]), 4.167
C-C: [C]#CC + acetyl radical (C[C]=O), 5.015
C-C: methyl radical ([CH3]) + [C]#CC(C)=O, 5.460

### NCCC#CCCl

C-Cl: [CH2]C#CCCN + chlorine atom ([Cl]), 3.042
C-C: [CH2]N + [CH2]C#CCCl, 3.128
C-H: NCCC#C[CH]Cl + hydrogen atom ([H]), 3.771
C-N: amino radical ([NH2]) + [CH2]CC#CCCl, 3.791
C-H: NC[CH]C#CCCl + hydrogen atom ([H]), 3.867
C-H: N[CH]CC#CCCl + hydrogen atom ([H]), 4.008
N-H: [NH]CCC#CCCl + hydrogen atom ([H]), 4.352
C-C: [C]#CCCN + [CH2]Cl, 5.198
C-C: [CH2]CN + [C]#CCCl, 5.508

### C=CC(O)C(N)=O

C-C: C=C[CH]O + N[C]=O, 3.043
C-H: C=C[C](O)C(N)=O + hydrogen atom ([H]), 3.219
C-O: C=C[CH]C(N)=O + hydroxyl radical ([OH]), 3.447
C-C: vinyl radical ([CH]=C) + NC(=O)[CH]O, 3.773
O-H: C=CC([O])C(N)=O + hydrogen atom ([H]), 4.635
C-H: C=[C]C(O)C(N)=O + hydrogen atom ([H]), 4.763
C-H: [CH]=CC(O)C(N)=O + hydrogen atom ([H]), 4.829
N-H: C=CC(O)C([NH])=O + hydrogen atom ([H]), 4.956

### NCC(O)CC(N)=O

C-C: [CH2]N + NC(=O)C[CH]O, 3.492
C-C: NC[CH]O + [CH2]C(N)=O, 3.677
C-N: amino radical ([NH2]) + [CH2]C(O)CC(N)=O, 3.834
C-C: [CH2]C(O)CN + N[C]=O, 3.917
C-H: NC[C](O)CC(N)=O + hydrogen atom ([H]), 4.031
C-H: N[CH]C(O)CC(N)=O + hydrogen atom ([H]), 4.041
C-H: NCC(O)[CH]C(N)=O + hydrogen atom ([H]), 4.189
C-O: NC[CH]CC(N)=O + hydroxyl radical ([OH]), 4.238
N-H: [NH]CC(O)CC(N)=O + hydrogen atom ([H]), 4.353
C-N: NCC(O)C[C]=O + amino radical ([NH2]), 4.372
O-H: NCC([O])CC(N)=O + hydrogen atom ([H]), 4.674
N-H: [NH]C(=O)CC(O)CN + hydrogen atom ([H]), 4.924

### O=CC(=O)CCO

C-C: formyl radical ([CH]=O) + O=[C]CCO, 3.157
C-C: [CH2]C(=O)C=O + [CH2]O, 3.515
C-C: O=[C]C=O + [CH2]CO, 3.697
C-H: O=[C]C(=O)CCO + hydrogen atom ([H]), 3.835
C-H: O=CC(=O)[CH]CO + hydrogen atom ([H]), 3.985
C-H: O=CC(=O)C[CH]O + hydrogen atom ([H]), 4.071
C-O: [CH2]CC(=O)C=O + hydroxyl radical ([OH]), 4.132
O-H: [O]CCC(=O)C=O + hydrogen atom ([H]), 4.655

### C=Cc1nnn[nH]1

N-H: C=CC1=NN=N[N]1 + hydrogen atom ([H]), 4.393
C-H: [CH]=Cc1nnn[nH]1 + hydrogen atom ([H]), 4.817
C-C: vinyl radical ([CH]=C) + [c]1nnn[nH]1, 5.462

### C=CCCPC#N

C-P: [CH2]CC=C + N#C[PH], 3.119
C-C: allyl radical ([CH2]C=C) + [CH2]PC#N, 3.187
P-H: C=CCC[P]C#N + hydrogen atom ([H]), 3.423
C-H: C=C[CH]CPC#N + hydrogen atom ([H]), 3.700
C-H: C=CC[CH]PC#N + hydrogen atom ([H]), 4.280
C-C: vinyl radical ([CH]=C) + [CH2]CPC#N, 4.315
C-P: C=CCC[PH] + [C]#N, 4.562
C-H: C=[C]CCPC#N + hydrogen atom ([H]), 4.683
C-H: [CH]=CCCPC#N + hydrogen atom ([H]), 4.847

### NCOCC(N)=O

C-O: NC[O] + [CH2]C(N)=O, 3.580
C-O: [CH2]N + NC(=O)C[O], 3.628
C-C: [CH2]OCN + N[C]=O, 3.658
C-H: NCO[CH]C(N)=O + hydrogen atom ([H]), 3.838
C-N: amino radical ([NH2]) + [CH2]OCC(N)=O, 3.846
C-H: N[CH]OCC(N)=O + hydrogen atom ([H]), 4.124
C-N: NCOC[C]=O + amino radical ([NH2]), 4.366
N-H: [NH]COCC(N)=O + hydrogen atom ([H]), 4.446
N-H: [NH]C(=O)COCN + hydrogen atom ([H]), 4.985